Geometry and vibrations (computed, isolated molecules, Å, at the energy minimum):

**C=C[C@@H]1CCCC[C@H]([Si](C)(C)C)C1, C12H24Si**

37
C12H24Si
C 0.5898 -1.6828 3.8227
C 0.8671 -1.8490 2.5303
C -0.0416 -1.4662 1.4008
C -0.4557 -2.7297 0.6409
C -1.2806 -2.5309 -0.6295
C -0.4828 -1.9124 -1.7777
C -0.4777 -0.3818 -1.8063
C -0.3375 0.3112 -0.4415
Si 0.1233 2.1254 -0.6555
C -0.9951 2.9202 -1.9273
C -0.0764 3.0167 0.9775
C 1.9029 2.2551 -1.2195
C 0.6286 -0.3927 0.5277
H 1.2880 -1.9769 4.5931
H -0.3486 -1.2467 4.1409
H 1.8178 -2.2920 2.2447
H -0.9408 -1.0123 1.8325
H -1.0065 -3.3669 1.3363
H 0.4506 -3.2835 0.3718
H -1.6444 -3.5120 -0.9402
H -2.1690 -1.9285 -0.4177
H 0.5441 -2.2830 -1.7193
H -0.8738 -2.2664 -2.7335
H -1.4051 -0.0340 -2.2678
H 0.3273 -0.0613 -2.4764
H -1.3254 0.3146 0.0368
H -0.7693 3.9829 -2.0295
H -0.8758 2.4597 -2.9088
H -2.0447 2.8306 -1.6419
H -1.1023 2.9411 1.3423
H 0.5812 2.6103 1.7468
H 0.1592 4.0768 0.8693
H 2.5809 1.8048 -0.4928
H 2.1941 3.2996 -1.3412
H 2.0590 1.7551 -2.1766
H 1.0726 0.3351 1.2134
H 1.4669 -0.8300 -0.0250

Harmonic vibrations (cm^-1): 39, 56, 66, 99, 112, 138, 155, 162, 169, 174, 187, 197, 218, 245, 261, 278, 309, 327, 380, 394, 471, 481, 514, 623, 674, 676, 696, 698, 719, 758, 762, 770, 827, 852, 856, 865, 876, 897, 903, 931, 957, 971, 1021, 1025, 1043, 1053, 1087, 1115, 1134, 1148, 1180, 1218, 1231, 1250, 1286, 1286, 1289, 1294, 1301, 1315, 1324, 1342, 1354, 1373, 1375, 1386, 1399, 1406, 1458, 1460, 1461, 1462, 1470, 1471, 1478, 1486, 1488, 1492, 1496, 1511, 1690, 2986, 3002, 3005, 3007, 3013, 3022, 3025, 3025, 3025, 3026, 3048, 3049, 3062, 3069, 3073, 3105, 3106, 3107, 3108, 3111, 3111, 3125, 3141, 3231
Zero-point energy: 873 kJ/mol
Entropy at 298.15 K (vibrations below 60 cm^-1 counted as 60): 543.9 J/(mol K)
Rotational constants (GHz): 0.897, 0.457, 0.349

**C[S@@](=O)[C@@H](F)Cc1ccc(N)cc1, C9H12FNOS**

25
C9H12FNOS
C -2.0913 -3.3129 -0.1469
S -1.6746 -1.6110 0.2396
O -2.4644 -1.2275 1.4376
C -0.0110 -1.9985 0.9003
F 0.7620 -2.4407 -0.1570
C 0.6008 -0.7791 1.5560
C 0.6962 0.4149 0.6466
C -0.2769 1.4129 0.6798
C -0.2180 2.5010 -0.1799
C 0.8215 2.6183 -1.1030
N 0.9179 3.7406 -1.9297
C 1.8014 1.6241 -1.1382
C 1.7344 0.5396 -0.2755
H -1.3699 -3.6986 -0.8648
H -3.0881 -3.3061 -0.5798
H -2.0853 -3.8906 0.7755
H -0.1301 -2.8203 1.6096
H -0.0145 -0.5469 2.4257
H 1.5874 -1.0743 1.9181
H -1.1001 1.3293 1.3780
H -0.9821 3.2665 -0.1349
H 1.4251 3.5804 -2.7838
H 0.0384 4.1953 -2.1092
H 2.6205 1.7062 -1.8411
H 2.5008 -0.2227 -0.3229

Harmonic vibrations (cm^-1): 35, 53, 55, 95, 142, 175, 213, 244, 278, 280, 312, 338, 360, 390, 403, 418, 458, 505, 616, 630, 651, 697, 721, 738, 807, 832, 850, 860, 887, 949, 956, 976, 983, 1006, 1036, 1084, 1099, 1102, 1146, 1202, 1207, 1236, 1278, 1306, 1324, 1336, 1348, 1362, 1381, 1458, 1468, 1474, 1476, 1562, 1634, 1657, 1676, 3045, 3049, 3064, 3106, 3153, 3161, 3170, 3170, 3186, 3189, 3567, 3669
Zero-point energy: 522 kJ/mol
Entropy at 298.15 K (vibrations below 60 cm^-1 counted as 60): 479.5 J/(mol K)
Rotational constants (GHz): 1.383, 0.402, 0.366

**C[S@@](=O)[C@H](F)Cc1ccc(N)cc1, C9H12FNOS**

25
C9H12FNOS
C -1.9748 -2.3088 2.6156
S -1.0102 -0.9494 1.9532
O -0.1212 -0.4709 3.0386
C 0.0148 -1.9797 0.8317
F 0.4069 -3.1461 1.4569
C 1.2430 -1.1963 0.4178
C 0.8873 0.0278 -0.3822
C 0.7621 1.2753 0.2281
C 0.4017 2.3972 -0.5047
C 0.1569 2.3021 -1.8757
N -0.2603 3.4184 -2.6035
C 0.2780 1.0556 -2.4925
C 0.6383 -0.0611 -1.7511
H -2.5171 -2.7916 1.8039
H -1.3089 -3.0073 3.1133
H -2.6733 -1.8691 3.3220
H -0.6236 -2.2405 -0.0164
H 1.8718 -1.8713 -0.1638
H 1.7817 -0.9250 1.3259
H 0.9386 1.3644 1.2926
H 0.3046 3.3554 -0.0105
H 0.0237 4.2985 -2.2069
H -0.0473 3.3756 -3.5859
H 0.0894 0.9635 -3.5543
H 0.7380 -1.0167 -2.2519

Harmonic vibrations (cm^-1): 38, 57, 59, 89, 147, 187, 216, 247, 279, 288, 317, 324, 351, 404, 418, 441, 493, 532, 561, 627, 632, 654, 703, 732, 801, 831, 842, 862, 932, 954, 958, 971, 982, 1035, 1059, 1075, 1103, 1120, 1145, 1170, 1202, 1235, 1301, 1308, 1311, 1333, 1345, 1360, 1376, 1455, 1473, 1474, 1487, 1561, 1633, 1658, 1676, 3051, 3055, 3058, 3113, 3154, 3161, 3171, 3176, 3180, 3187, 3568, 3671
Zero-point energy: 523 kJ/mol
Entropy at 298.15 K (vibrations below 60 cm^-1 counted as 60): 478.8 J/(mol K)
Rotational constants (GHz): 1.518, 0.371, 0.338

**CC(=O)CCC(Br)Br, C5H8Br2O**

16
C5H8Br2O
C 1.8723 -1.1490 1.2239
C 1.0710 -0.4977 0.1292
O 1.2148 -0.7964 -1.0371
C 0.0755 0.5566 0.5634
C -0.7533 1.1310 -0.5746
C -1.6539 0.1187 -1.2502
Br -2.6076 0.9569 -2.7105
Br -2.9171 -0.6687 -0.0017
H 1.2023 -1.6809 1.8999
H 2.5892 -1.8418 0.7958
H 2.3895 -0.3914 1.8128
H 0.6404 1.3600 1.0438
H -0.5617 0.1331 1.3427
H -0.0904 1.5218 -1.3475
H -1.3646 1.9551 -0.2083
H -1.1062 -0.7076 -1.6816

Harmonic vibrations (cm^-1): 27, 37, 93, 106, 172, 177, 241, 270, 346, 439, 460, 568, 602, 710, 772, 828, 936, 979, 981, 1074, 1118, 1182, 1201, 1218, 1237, 1317, 1386, 1388, 1410, 1454, 1471, 1474, 1486, 1772, 3039, 3046, 3060, 3083, 3113, 3116, 3166, 3188
Zero-point energy: 321 kJ/mol
Entropy at 298.15 K (vibrations below 60 cm^-1 counted as 60): 431.0 J/(mol K)
Rotational constants (GHz): 1.210, 0.549, 0.413

**C1CC[C@@H]2[C@H](C1)NCN2CO[C@H]1C[C@@H]2CCN[C@@H]2C1, C15H27N3O**

46
C15H27N3O
C 3.5319 -3.1071 -2.0318
C 2.1597 -2.7396 -2.5838
C 1.8589 -1.2740 -2.2996
C 1.9868 -0.9042 -0.8313
C 3.2456 -1.4364 -0.1433
C 3.5522 -2.8838 -0.5251
N 2.9128 -1.3085 1.2910
C 1.4589 -1.1386 1.3756
N 0.9570 -1.4738 0.0419
C -0.3849 -1.0748 -0.2083
O -0.5182 0.3406 -0.1929
C -1.8086 0.7886 -0.5838
C -2.8411 0.5991 0.5277
C -2.4667 1.6695 1.5556
C -3.6194 2.3012 2.3524
C -3.3492 3.7976 2.2328
N -2.8649 3.9011 0.8581
C -1.8715 2.8328 0.7144
C -1.7327 2.3034 -0.7189
H 3.7730 -4.1464 -2.2577
H 4.2964 -2.4902 -2.5146
H 2.1133 -2.9231 -3.6581
H 1.4034 -3.3717 -2.1123
H 0.8680 -0.9947 -2.6628
H 2.5701 -0.6544 -2.8533
H 1.9794 0.1905 -0.7427
H 4.1020 -0.8044 -0.3900
H 2.7906 -3.5223 -0.0706
H 4.5168 -3.1678 -0.0975
H 3.1791 -2.1607 1.7638
H 1.0181 -1.7898 2.1311
H 1.2240 -0.0977 1.6247
H -1.0236 -1.5263 0.5570
H -0.7035 -1.4489 -1.1876
H -2.0949 0.2906 -1.5178
H -2.8596 -0.4106 0.9360
H -3.8310 0.8081 0.1149
H -1.7018 1.2788 2.2253
H -3.6600 1.9631 3.3861
H -4.5743 2.0708 1.8793
H -4.2381 4.4098 2.3769
H -2.5951 4.1024 2.9722
H -2.4690 4.8107 0.6627
H -0.8965 3.1258 1.1190
H -2.5823 2.6587 -1.3027
H -0.8111 2.6064 -1.2123

Harmonic vibrations (cm^-1): 6, 25, 28, 61, 64, 92, 146, 163, 164, 240, 248, 274, 301, 338, 351, 354, 390, 412, 417, 466, 471, 512, 566, 595, 610, 640, 697, 712, 740, 788, 793, 815, 816, 824, 874, 894, 895, 905, 929, 932, 942, 948, 951, 960, 984, 989, 1008, 1026, 1039, 1053, 1066, 1072, 1077, 1086, 1097, 1109, 1114, 1122, 1125, 1150, 1165, 1172, 1177, 1199, 1215, 1222, 1232, 1235, 1240, 1268, 1271, 1282, 1293, 1299, 1316, 1320, 1321, 1332, 1334, 1339, 1350, 1352, 1364, 1370, 1376, 1377, 1384, 1389, 1396, 1398, 1407, 1424, 1439, 1442, 1466, 1476, 1484, 1488, 1491, 1495, 1499, 1504, 1523, 1524, 1544, 2957, 2974, 2991, 2995, 2996, 3000, 3016, 3025, 3027, 3034, 3037, 3038, 3044, 3057, 3062, 3070, 3070, 3073, 3075, 3078, 3085, 3092, 3104, 3116, 3121, 3536, 3540
Zero-point energy: 1106 kJ/mol
Entropy at 298.15 K (vibrations below 60 cm^-1 counted as 60): 552.5 J/(mol K)
Rotational constants (GHz): 1.033, 0.162, 0.153

**C1CC[C@@H]2[C@H](C1)NCN2CO[C@H]1C[C@H]2CCN[C@@H]2C1, C15H27N3O**

46
C15H27N3O
C 1.0367 4.6296 0.1929
C -0.1271 4.4311 -0.7710
C 0.2006 3.3055 -1.7436
C 0.4554 1.9852 -1.0235
C 1.4428 2.1201 0.1362
C 1.2718 3.3596 1.0011
N 2.7037 2.1094 -0.6107
C 2.5555 1.0192 -1.5754
N 1.1253 1.0304 -1.9245
C 0.5328 -0.2570 -1.9797
O 0.5498 -0.9004 -0.7026
C -0.0450 -2.1866 -0.7325
C 0.4227 -2.9601 0.5305
C -0.8682 -3.5583 1.0589
C -1.1949 -3.9157 2.4973
C -2.7418 -3.7583 2.5156
N -3.1043 -3.0295 1.2655
C -1.8599 -2.4491 0.7931
C -1.6016 -2.1282 -0.6648
H 1.9348 4.8725 -0.3780
H 0.8428 5.4635 0.8690
H -1.0321 4.1873 -0.2040
H -0.3352 5.3511 -1.3186
H 1.1025 3.5658 -2.2998
H -0.5964 3.1587 -2.4744
H -0.4865 1.5581 -0.6724
H 1.3419 1.2229 0.7617
H 2.1434 3.4668 1.6514
H 0.4128 3.1932 1.6579
H 3.4924 1.9404 -0.0006
H 2.8235 0.0433 -1.1518
H 3.1718 1.2099 -2.4545
H 1.0808 -0.8829 -2.6928
H -0.4997 -0.1580 -2.3263
H 0.2763 -2.6984 -1.6464
H 0.8309 -2.2316 1.2333
H 1.1997 -3.6860 0.3003
H -1.1658 -4.3948 0.4169
H -0.8863 -4.9159 2.7939
H -0.7287 -3.2005 3.1768
H -3.0614 -3.2180 3.4092
H -3.2381 -4.7282 2.5214
H -3.8067 -2.3290 1.4548
H -1.5507 -1.5776 1.3946
H -2.0480 -2.9017 -1.2922
H -1.9723 -1.1577 -0.9919

Harmonic vibrations (cm^-1): 15, 20, 29, 47, 79, 97, 146, 168, 190, 195, 233, 255, 295, 304, 322, 350, 375, 404, 445, 475, 482, 520, 583, 589, 598, 615, 623, 650, 691, 785, 809, 813, 847, 855, 861, 876, 877, 907, 918, 923, 936, 945, 949, 978, 991, 1007, 1030, 1035, 1037, 1047, 1064, 1070, 1076, 1098, 1107, 1111, 1120, 1143, 1147, 1157, 1162, 1174, 1186, 1196, 1205, 1212, 1235, 1239, 1243, 1249, 1261, 1275, 1291, 1297, 1302, 1308, 1311, 1334, 1340, 1345, 1346, 1360, 1369, 1375, 1381, 1384, 1386, 1399, 1407, 1407, 1421, 1424, 1435, 1438, 1450, 1484, 1486, 1487, 1494, 1498, 1503, 1505, 1521, 1532, 1545, 2921, 2971, 2976, 2997, 3002, 3008, 3014, 3020, 3030, 3039, 3042, 3046, 3052, 3053, 3054, 3055, 3058, 3061, 3075, 3075, 3087, 3093, 3110, 3114, 3116, 3536, 3549
Zero-point energy: 1105 kJ/mol
Entropy at 298.15 K (vibrations below 60 cm^-1 counted as 60): 554.8 J/(mol K)
Rotational constants (GHz): 0.740, 0.172, 0.162